**Computed electron affinities of radicals (isolated molecules, 298.15 K, from a machine-learned potential, ±0.019 eV)**

radical: anion; electron affinity (eV)
- C1=C2NCCC2=N[N]1: c1[n-]nc2c1NCC2; 2.022
- c1[nH]nc2c1[N]CC2: c1[nH]nc2c1[N-]CC2; 0.966
- N#C[C]1COC(N)C1: N#C[C-]1COC(N)C1; 1.657
- Cc1cscc1C([NH])=O: Cc1cscc1C([NH-])=O; 3.033
- N#C[CH]C(N)O: N#C[CH-]C(N)O; 1.957
- N#CCC([NH])O: N#CCC([NH-])O; 2.001
- N#CCC(N)[O]: N#CCC(N)[O-]; 2.760
- C=C[C]1CNC1=O: C=C[C-]1CNC1=O; 1.736
- C=CC1C[N]C1=O: C=CC1C[N-]C1=O; 2.870
- CC(=N)[N]C(C)=O: CC(=N)[N-]C(C)=O; 3.110
- [CH2]C(=O)NC(C)=N: [CH2-]C(=O)NC(C)=N; 2.005